## Computed bonds broken and formed (gas phase, 298.15 K, bond dissociation enthalpies in kJ/mol, ±2 kJ/mol)

SCNc1cccc(Cl)c1 + hydrogen chloride (Cl) → chlorine (ClCl) + SCNc1ccccc1; broken Cl-C in SCNc1cccc(Cl)c1 405.7, Cl-H in hydrogen chloride (Cl) 431.1; formed Cl-Cl in chlorine (ClCl) 242.0, C-H in SCNc1ccccc1 470.6; ΔH 836.8 - 712.6 = 124.2 kJ/mol